Calculated proton affinities (isolated molecules, 298.15 K, machine-learned potential, ±0.5 kcal/mol)

O=C1CC(C(F)(F)F)C(=O)O1

| ion formed | atom | proton affinity (kcal/mol) |
| --- | --- | --- |
| O=C1OC(=[OH+])CC1C(F)(F)F | O | 181.8 |
| O=C1CC(C(F)(F)F)C(=[OH+])O1 | O | 181.5 |

CC(=O)Oc1ccc(C)cc1

| ion formed | atom | proton affinity (kcal/mol) |
| --- | --- | --- |
| CC(=O)[OH+]c1ccc(C)cc1 | O | 183.5 |

CC(NN)c1cscn1

| ion formed | atom | proton affinity (kcal/mol) |
| --- | --- | --- |
| CC(NN)c1csc[nH+]1 | N | 229.2 |
| CC(N[NH3+])c1cscn1 | N | 226.2 |
| CC([NH2+]N)c1cscn1 | N | 226.1 |

COC1NCNCC1CN

| ion formed | atom | proton affinity (kcal/mol) |
| --- | --- | --- |
| COC1NC[NH2+]CC1CN | N | 238.9 |
| COC1NCNCC1C[NH3+] | N | 232.3 |

O=C(OCCl)c1cccc(C(F)(F)F)c1

| ion formed | atom | proton affinity (kcal/mol) |
| --- | --- | --- |
| [OH+]=C(OCCl)c1cccc(C(F)(F)F)c1 | O | 192.4 |

CC(=O)OCOC(C)=O

| ion formed | atom | proton affinity (kcal/mol) |
| --- | --- | --- |
| CC(=O)OCOC(C)=[OH+] | O | 204.6 |

c1cc2c([nH]1)CNCN2

| ion formed | atom | proton affinity (kcal/mol) |
| --- | --- | --- |
| c1cc2c([nH]1)CNC[NH2+]2 | N | 227.2 |
| c1cc2c([nH]1)C[NH2+]CN2 | N | 224.7 |

C=C(C)c1cccc(N)c1

| ion formed | atom | proton affinity (kcal/mol) |
| --- | --- | --- |
| C=C(C)c1cccc([NH3+])c1 | N | 212.0 |